Enthalpies of isomers of C10H14O3, calculated (isolated molecules, 298.15 K, ±0.01 eV):

{"isomer": "CC(=O)[C@@H]1COC(=O)[C@H]1C1CCC1", "enthalpy_above_the_lowest_of_these_ev": 0.000}
{"isomer": "CC(=O)[C@@H]1COC(=O)[C@@H]1C1CCC1", "enthalpy_above_the_lowest_of_these_ev": 0.021}